Effects of one substituent, computed (gas phase, 298.15 K, ±0.5 kcal/mol)

Addition of methanol to the carbonyl group with CO

substituent	molecule	product	reaction enthalpy (kcal/mol)
2-thienyl	C[Si](C)(C)CC(=O)Cc1cccs1	COC(O)(Cc1cccs1)C[Si](C)(C)C	-7.1
carbamoyl	C[Si](C)(C)CC(=O)CC(N)=O	COC(O)(CC(N)=O)C[Si](C)(C)C	-6.5
4-chlorophenyl	C[Si](C)(C)CC(=O)Cc1ccc(Cl)cc1	COC(O)(Cc1ccc(Cl)cc1)C[Si](C)(C)C	-6.4
H	CC(=O)C[Si](C)(C)C	COC(C)(O)C[Si](C)(C)C	-6.0
cyanomethyl	C[Si](C)(C)CC(=O)CCC#N	COC(O)(CCC#N)C[Si](C)(C)C	-4.5
ethyl	CCCC(=O)C[Si](C)(C)C	CCCC(O)(C[Si](C)(C)C)OC	-4.5
carboxymethyl	C[Si](C)(C)CC(=O)CCC(=O)O	COC(O)(CCC(=O)O)C[Si](C)(C)C	-2.5

Bond dissociation enthalpy

substituent	molecule	product	bond dissociation enthalpy (kcal/mol)
vinyl	C=CCC(O)CC#N	[CH2]C=C + N#CC[CH]O	74.7
phenyl	N#CCC(O)Cc1ccccc1	N#CC[CH]O + [CH2]c1ccccc1	77.5
ethynyl	C#CCC(O)CC#N	C#C[CH2] + N#CC[CH]O	77.9
cyano	N#CCC(O)CC#N	[CH2]C#N + N#CC[CH]O	80.7
methylthio	CSCC(O)CC#N	[CH2]SC + N#CC[CH]O	82.2
dimethylamino	CN(C)CC(O)CC#N	[CH2]N(C)C + N#CC[CH]O	82.3
formyl	N#CCC(O)CC=O	N#CC[CH]O + [CH2]C=O	83.1
mercapto	N#CCC(O)CS	N#CC[CH]O + [CH2]S	83.3
amino	N#CCC(O)CN	N#CC[CH]O + [CH2]N	83.7
acetyl	CC(=O)CC(O)CC#N	[CH2]C(C)=O + N#CC[CH]O	85.3
acetamido	CC(=O)NCC(O)CC#N	[CH2]NC(C)=O + N#CC[CH]O	86.0
cyclopropyl	N#CCC(O)CC1CC1	N#CC[CH]O + [CH2]C1CC1	86.1
methoxycarbonyl	COC(=O)CC(O)CC#N	[CH2]C(=O)OC + N#CC[CH]O	86.3
methoxy	COCC(O)CC#N	[CH2]OC + N#CC[CH]O	86.5
carboxy	N#CCC(O)CC(=O)O	N#CC[CH]O + [CH2]C(=O)O	86.5
hydroxy	N#CCC(O)CO	N#CC[CH]O + [CH2]O	86.7
chloro	N#CCC(O)CCl	N#CC[CH]O + [CH2]Cl	87.1
tert-butyl	CC(C)(C)CC(O)CC#N	[CH2]C(C)(C)C + N#CC[CH]O	87.1
methyl	CCC(O)CC#N	[CH2]C + N#CC[CH]O	88.1
nitro	N#CCC(O)C[N+](=O)[O-]	N#CC[CH]O + [CH2][N+](=O)[O-]	88.2
bromo	N#CCC(O)CBr	N#CC[CH]O + [CH2]Br	88.4
isopropyl	CC(C)CC(O)CC#N	[CH2]C(C)C + N#CC[CH]O	88.4
ethyl	CCCC(O)CC#N	[CH2]CC + N#CC[CH]O	88.4
carbamoyl	N#CCC(O)CC(N)=O	N#CC[CH]O + [CH2]C(N)=O	88.5
acetoxy	CC(=O)OCC(O)CC#N	[CH2]OC(C)=O + N#CC[CH]O	88.7
H	CC(O)CC#N	[CH3] + N#CC[CH]O	89.0
benzyl	N#CCC(O)CCc1ccccc1	N#CC[CH]O + [CH2]Cc1ccccc1	89.2
fluoro	N#CCC(O)CF	N#CC[CH]O + [CH2]F	89.6
trifluoromethyl	N#CCC(O)CC(F)(F)F	N#CC[CH]O + [CH2]C(F)(F)F	89.8
hydroxymethyl	N#CCC(O)CCO	N#CC[CH]O + [CH2]CO	90.9
aminomethyl	N#CCC(O)CCN	N#CC[CH]O + [CH2]CN	91.7
methylsulfonyl	CS(=O)(=O)CC(O)CC#N	[CH2]S(C)(=O)=O + N#CC[CH]O	92.5

Proton affinity

substituent	molecule	product	proton affinity (kcal/mol)
nitro	NCc1ccc([N+](=O)[O-])cn1	NCc1ccc([N+](=O)[O-])c[nH+]1	221.3
cyano	N#Cc1ccc(CN)nc1	N#Cc1ccc(CN)[nH+]c1	221.8
trifluoromethyl	NCc1ccc(C(F)(F)F)cn1	NCc1ccc(C(F)(F)F)c[nH+]1	225.9
methylsulfonyl	CS(=O)(=O)c1ccc(CN)nc1	CS(=O)(=O)c1ccc(CN)[nH+]c1	226.0
formyl	NCc1ccc(C=O)cn1	NCc1ccc(C=O)c[nH+]1	228.0
fluoro	NCc1ccc(F)cn1	NCc1ccc(F)c[nH+]1	228.3
chloro	NCc1ccc(Cl)cn1	NCc1ccc(Cl)c[nH+]1	228.8
bromo	NCc1ccc(Br)cn1	NCc1ccc(Br)c[nH+]1	229.2
carboxy	NCc1ccc(C(=O)O)cn1	NCc1ccc(C(=O)O)c[nH+]1	229.7
acetyl	CC(=O)c1ccc(CN)nc1	CC(=O)c1ccc(CN)[nH+]c1	230.9
carbamoyl	NCc1ccc(C(N)=O)cn1	NCc1ccc(C(N)=O)c[nH+]1	231.2
ethynyl	C#Cc1ccc(CN)nc1	C#Cc1ccc(CN)[nH+]c1	232.0
methoxycarbonyl	COC(=O)c1ccc(CN)nc1	COC(=O)c1ccc(CN)[nH+]c1	232.0
mercapto	NCc1ccc(S)cn1	NCc1ccc(S)c[nH+]1	232.6
hydroxy	NCc1ccc(O)cn1	NCc1ccc(O)c[nH+]1	234.0
H	NCc1ccccn1	NCc1cccc[nH+]1	234.2
acetoxy	CC(=O)Oc1ccc(CN)nc1	CC(=O)Oc1ccc(CN)[nH+]c1	234.3
vinyl	C=Cc1ccc(CN)nc1	C=Cc1ccc(CN)[nH+]c1	235.4
methylthio	CSc1ccc(CN)nc1	CSc1ccc(CN)[nH+]c1	235.9
methoxy	COc1ccc(CN)nc1	COc1ccc(CN)[nH+]c1	236.4
methyl	Cc1ccc(CN)nc1	Cc1ccc(CN)[nH+]c1	236.7
phenyl	NCc1ccc(-c2ccccc2)cn1	NCc1ccc(-c2ccccc2)c[nH+]1	237.0
ethyl	CCc1ccc(CN)nc1	CCc1ccc(CN)[nH+]c1	237.3
acetamido	CC(=O)Nc1ccc(CN)nc1	CC(=O)Nc1ccc(CN)[nH+]c1	237.5
hydroxymethyl	NCc1ccc(CO)cn1	NCc1ccc(CO)c[nH+]1	237.5
isopropyl	CC(C)c1ccc(CN)nc1	CC(C)c1ccc(CN)[nH+]c1	237.9
benzyl	NCc1ccc(Cc2ccccc2)cn1	NCc1ccc(Cc2ccccc2)c[nH+]1	238.7
cyclopropyl	NCc1ccc(C2CC2)cn1	NCc1ccc(C2CC2)c[nH+]1	238.7
tert-butyl	CC(C)(C)c1ccc(CN)nc1	CC(C)(C)c1ccc(CN)[nH+]c1	239.0
amino	NCc1ccc(N)cn1	NCc1ccc(N)c[nH+]1	239.2
aminomethyl	NCc1ccc(CN)nc1	NCc1ccc(CN)[nH+]c1	239.3
dimethylamino	CN(C)c1ccc(CN)nc1	CN(C)c1ccc(CN)[nH+]c1	242.6